# Bond dissociation enthalpies (calculated, gas phase, 298.15 K, from a machine-learned potential, ±0.5 kcal/mol)

## C#Cc1ccnc(C(F)(F)F)n1

{"bond": "C-C", "radicals_formed": "C#Cc1ccn[c]n1 + F[C](F)F", "bond_dissociation_enthalpy_kcal_per_mol": 103.1}
{"bond": "C-H", "radicals_formed": "C#Cc1c[c]nc(C(F)(F)F)n1 + [H]", "bond_dissociation_enthalpy_kcal_per_mol": 108.2}
{"bond": "C-H", "radicals_formed": "C#Cc1[c]cnc(C(F)(F)F)n1 + [H]", "bond_dissociation_enthalpy_kcal_per_mol": 115.8}
{"bond": "C-F", "radicals_formed": "C#Cc1ccnc([C](F)F)n1 + [F]", "bond_dissociation_enthalpy_kcal_per_mol": 117.5}
{"bond": "C-C", "radicals_formed": "[C]#C + FC(F)(F)c1n[c]ccn1", "bond_dissociation_enthalpy_kcal_per_mol": 132.8}
{"bond": "C-H", "radicals_formed": "[C]#Cc1ccnc(C(F)(F)F)n1 + [H]", "bond_dissociation_enthalpy_kcal_per_mol": 134.2}

## C#Cc1ccnc(C(N)=O)n1

{"bond": "C-C", "radicals_formed": "C#Cc1ccn[c]n1 + N[C]=O", "bond_dissociation_enthalpy_kcal_per_mol": 96.3}
{"bond": "C-N", "radicals_formed": "C#Cc1ccnc([C]=O)n1 + [NH2]", "bond_dissociation_enthalpy_kcal_per_mol": 102.3}
{"bond": "C-H", "radicals_formed": "C#Cc1c[c]nc(C(N)=O)n1 + [H]", "bond_dissociation_enthalpy_kcal_per_mol": 107.1}
{"bond": "C-H", "radicals_formed": "C#Cc1[c]cnc(C(N)=O)n1 + [H]", "bond_dissociation_enthalpy_kcal_per_mol": 115.6}
{"bond": "N-H", "radicals_formed": "C#Cc1ccnc(C([NH])=O)n1 + [H]", "bond_dissociation_enthalpy_kcal_per_mol": 115.7}
{"bond": "C-C", "radicals_formed": "[C]#C + NC(=O)c1n[c]ccn1", "bond_dissociation_enthalpy_kcal_per_mol": 132.1}
{"bond": "C-H", "radicals_formed": "[C]#Cc1ccnc(C(N)=O)n1 + [H]", "bond_dissociation_enthalpy_kcal_per_mol": 134.1}

## C#Cc1ccnc(C)n1

{"bond": "C-H", "radicals_formed": "C#Cc1ccnc([CH2])n1 + [H]", "bond_dissociation_enthalpy_kcal_per_mol": 92.6}
{"bond": "C-C", "radicals_formed": "C#Cc1ccn[c]n1 + [CH3]", "bond_dissociation_enthalpy_kcal_per_mol": 102.9}
{"bond": "C-H", "radicals_formed": "C#Cc1c[c]nc(C)n1 + [H]", "bond_dissociation_enthalpy_kcal_per_mol": 106.5}
{"bond": "C-H", "radicals_formed": "C#Cc1[c]cnc(C)n1 + [H]", "bond_dissociation_enthalpy_kcal_per_mol": 115.3}
{"bond": "C-C", "radicals_formed": "[C]#C + Cc1n[c]ccn1", "bond_dissociation_enthalpy_kcal_per_mol": 131.6}
{"bond": "C-H", "radicals_formed": "[C]#Cc1ccnc(C)n1 + [H]", "bond_dissociation_enthalpy_kcal_per_mol": 133.8}

## C#Cc1ccnc(N(C)C)n1

{"bond": "C-N", "radicals_formed": "C#Cc1ccnc([N]C)n1 + [CH3]", "bond_dissociation_enthalpy_kcal_per_mol": 83.5}
{"bond": "C-H", "radicals_formed": "C#Cc1ccnc(N([CH2])C)n1 + [H]", "bond_dissociation_enthalpy_kcal_per_mol": 91.1}
{"bond": "C-N", "radicals_formed": "C#Cc1ccn[c]n1 + C[N]C", "bond_dissociation_enthalpy_kcal_per_mol": 103.5}
{"bond": "C-H", "radicals_formed": "C#Cc1c[c]nc(N(C)C)n1 + [H]", "bond_dissociation_enthalpy_kcal_per_mol": 106.0}
{"bond": "C-H", "radicals_formed": "C#Cc1[c]cnc(N(C)C)n1 + [H]", "bond_dissociation_enthalpy_kcal_per_mol": 116.5}
{"bond": "C-C", "radicals_formed": "[C]#C + CN(C)c1n[c]ccn1", "bond_dissociation_enthalpy_kcal_per_mol": 131.4}
{"bond": "C-H", "radicals_formed": "[C]#Cc1ccnc(N(C)C)n1 + [H]", "bond_dissociation_enthalpy_kcal_per_mol": 133.5}

## C#Cc1ccnc(NC(C)=O)n1

{"bond": "C-C", "radicals_formed": "C#Cc1ccnc(N[C]=O)n1 + [CH3]", "bond_dissociation_enthalpy_kcal_per_mol": 88.9}
{"bond": "C-N", "radicals_formed": "C#Cc1ccnc([NH])n1 + C[C]=O", "bond_dissociation_enthalpy_kcal_per_mol": 92.5}
{"bond": "C-H", "radicals_formed": "C#Cc1ccnc(NC([CH2])=O)n1 + [H]", "bond_dissociation_enthalpy_kcal_per_mol": 98.3}
{"bond": "C-H", "radicals_formed": "C#Cc1c[c]nc(NC(C)=O)n1 + [H]", "bond_dissociation_enthalpy_kcal_per_mol": 107.3}
{"bond": "N-H", "radicals_formed": "C#Cc1ccnc([N]C(C)=O)n1 + [H]", "bond_dissociation_enthalpy_kcal_per_mol": 107.5}
{"bond": "C-N", "radicals_formed": "C#Cc1ccn[c]n1 + CC([NH])=O", "bond_dissociation_enthalpy_kcal_per_mol": 113.1}
{"bond": "C-H", "radicals_formed": "C#Cc1[c]cnc(NC(C)=O)n1 + [H]", "bond_dissociation_enthalpy_kcal_per_mol": 116.6}
{"bond": "C-C", "radicals_formed": "[C]#C + CC(=O)Nc1n[c]ccn1", "bond_dissociation_enthalpy_kcal_per_mol": 132.5}
{"bond": "C-H", "radicals_formed": "[C]#Cc1ccnc(NC(C)=O)n1 + [H]", "bond_dissociation_enthalpy_kcal_per_mol": 134.0}

## C#Cc1ccnc(O)n1

{"bond": "O-H", "radicals_formed": "C#Cc1ccnc([O])n1 + [H]", "bond_dissociation_enthalpy_kcal_per_mol": 104.5}
{"bond": "C-H", "radicals_formed": "C#Cc1c[c]nc(O)n1 + [H]", "bond_dissociation_enthalpy_kcal_per_mol": 107.4}
{"bond": "C-H", "radicals_formed": "C#Cc1[c]cnc(O)n1 + [H]", "bond_dissociation_enthalpy_kcal_per_mol": 116.8}
{"bond": "C-O", "radicals_formed": "C#Cc1ccn[c]n1 + [OH]", "bond_dissociation_enthalpy_kcal_per_mol": 118.1}
{"bond": "C-C", "radicals_formed": "[C]#C + Oc1n[c]ccn1", "bond_dissociation_enthalpy_kcal_per_mol": 132.3}
{"bond": "C-H", "radicals_formed": "[C]#Cc1ccnc(O)n1 + [H]", "bond_dissociation_enthalpy_kcal_per_mol": 134.0}

## C#Cc1ccnc(OC(C)=O)n1

{"bond": "C-O", "radicals_formed": "C#Cc1ccnc([O])n1 + C[C]=O", "bond_dissociation_enthalpy_kcal_per_mol": 87.3}
{"bond": "C-C", "radicals_formed": "C#Cc1ccnc(O[C]=O)n1 + [CH3]", "bond_dissociation_enthalpy_kcal_per_mol": 93.3}
{"bond": "C-H", "radicals_formed": "C#Cc1ccnc(OC([CH2])=O)n1 + [H]", "bond_dissociation_enthalpy_kcal_per_mol": 98.8}
{"bond": "C-O", "radicals_formed": "C#Cc1ccn[c]n1 + CC([O])=O", "bond_dissociation_enthalpy_kcal_per_mol": 100.9}
{"bond": "C-H", "radicals_formed": "C#Cc1c[c]nc(OC(C)=O)n1 + [H]", "bond_dissociation_enthalpy_kcal_per_mol": 108.1}
{"bond": "C-H", "radicals_formed": "C#Cc1[c]cnc(OC(C)=O)n1 + [H]", "bond_dissociation_enthalpy_kcal_per_mol": 116.3}
{"bond": "C-C", "radicals_formed": "[C]#C + CC(=O)Oc1n[c]ccn1", "bond_dissociation_enthalpy_kcal_per_mol": 132.8}
{"bond": "C-H", "radicals_formed": "[C]#Cc1ccnc(OC(C)=O)n1 + [H]", "bond_dissociation_enthalpy_kcal_per_mol": 134.0}

## C#Cc1ccnc(S(C)(=O)=O)n1

{"bond": "C-S", "radicals_formed": "C#Cc1ccn[c]n1 + C[S](=O)=O", "bond_dissociation_enthalpy_kcal_per_mol": 73.6}
{"bond": "C-S", "radicals_formed": "C#Cc1ccnc([S](=O)=O)n1 + [CH3]", "bond_dissociation_enthalpy_kcal_per_mol": 74.4}
{"bond": "C-H", "radicals_formed": "C#Cc1ccnc(S([CH2])(=O)=O)n1 + [H]", "bond_dissociation_enthalpy_kcal_per_mol": 105.2}
{"bond": "C-H", "radicals_formed": "C#Cc1c[c]nc(S(C)(=O)=O)n1 + [H]", "bond_dissociation_enthalpy_kcal_per_mol": 108.3}
{"bond": "C-H", "radicals_formed": "C#Cc1[c]cnc(S(C)(=O)=O)n1 + [H]", "bond_dissociation_enthalpy_kcal_per_mol": 115.8}
{"bond": "C-C", "radicals_formed": "[C]#C + CS(=O)(=O)c1n[c]ccn1", "bond_dissociation_enthalpy_kcal_per_mol": 133.1}
{"bond": "C-H", "radicals_formed": "[C]#Cc1ccnc(S(C)(=O)=O)n1 + [H]", "bond_dissociation_enthalpy_kcal_per_mol": 134.3}